Computed conformers (gas phase, atoms numbered as in the SMILES, hydrogens last, from a machine-learned potential, ±0.4 kJ/mol)

NS(=O)(=O)[C@H]1CCNC[C@@H]2CCOC[C@@]21Cc1cccnc1:

conformer: shape | relative energy (kJ/mol)
1: H23-N1-S2-O3 -75°; N1-S2-C5-C6 151°; C14-C15-C16-C17 40°; C15-C16-C17-C18 -93°; C9 on C10 equatorial; C16 on C15 equatorial; C5 on C15 axial; hydrogen bond N1-H···O13 1.97 Å | 0.00
2: H23-N1-S2-O3 -131°; N1-S2-C5-C6 -48°; C14-C15-C16-C17 63°; C15-C16-C17-C18 -90°; C9 on C10 equatorial; C16 on C15 equatorial; C5 on C15 axial | 14.61
3: H23-N1-S2-O3 12°; N1-S2-C5-C6 -51°; C14-C15-C16-C17 76°; C15-C16-C17-C18 -83°; C9 on C10 axial; C16 on C15 axial; C5 on C15 equatorial | 15.06
4: H23-N1-S2-O3 -133°; N1-S2-C5-C6 60°; C14-C15-C16-C17 45°; C15-C16-C17-C18 -92°; C9 on C10 equatorial; C16 on C15 equatorial; C5 on C15 axial | 15.10
5: H23-N1-S2-O3 -9°; N1-S2-C5-C6 -175°; C14-C15-C16-C17 -36°; C15-C16-C17-C18 63°; C9 on C10 axial; C16 on C15 axial; C5 on C15 equatorial | 15.83

CC[C@H]1[C@H]2CC[C@@H]2S[C@@H]1NCC(F)F:

1: C1-C2-C3-C4 75°; S8-C9-N10-C11 59°; C9-N10-C11-C12 178°; N10-C11-C12-F13 56° | 0.00
2: C1-C2-C3-C4 169°; S8-C9-N10-C11 68°; C9-N10-C11-C12 -84°; N10-C11-C12-F13 -174° | 0.57
3: C1-C2-C3-C4 75°; S8-C9-N10-C11 -60°; C9-N10-C11-C12 94°; N10-C11-C12-F13 173° | 1.82
4: C1-C2-C3-C4 170°; S8-C9-N10-C11 168°; C9-N10-C11-C12 -173°; N10-C11-C12-F13 179° | 2.09

CC[C@H]1[C@@H]2CC[C@H]2S[C@H]1NCC(F)F:

1: C1-C2-C3-C4 68°; S8-C9-N10-C11 -62°; C9-N10-C11-C12 -174°; N10-C11-C12-F13 -180° | 0.00
2: C1-C2-C3-C4 178°; S8-C9-N10-C11 -66°; C9-N10-C11-C12 -92°; N10-C11-C12-F13 65° | 4.05
3: C1-C2-C3-C4 68°; S8-C9-N10-C11 -74°; C9-N10-C11-C12 81°; N10-C11-C12-F13 176° | 7.21
4: C1-C2-C3-C4 173°; S8-C9-N10-C11 52°; C9-N10-C11-C12 176°; N10-C11-C12-F13 179° | 8.87
5: C1-C2-C3-C4 62°; S8-C9-N10-C11 -136°; C9-N10-C11-C12 -175°; N10-C11-C12-F13 180° | 10.20